Tautomeric equilibria (computed, gas phase, 298.15 K, machine-learned potential, ±0.5 kcal/mol)

tautomer A        tautomer B        ΔH (A to B) (kcal/mol)  ΔG (A to B) (kcal/mol)  B at equilibrium (%)
N=C(O)c1ccccc1Br  NC(=O)c1ccccc1Br  -11.4                   -11.7                   >99